# Bond dissociation enthalpy by substituent, computed (gas phase, 298.15 K, from a machine-learned potential, ±0.4 kcal/mol)

| substituent | molecule | product | bond dissociation enthalpy (kcal/mol) |
| --- | --- | --- | --- |
| hydroxymethyl | NCCC(N)CCO | [NH]C(CCN)CCO + [H] | 98.5 |
| tert-butyl | CC(C)(C)CC(N)CCN | CC(C)(C)CC([NH])CCN + [H] | 98.9 |
| ethyl | CCCC(N)CCN | CCCC([NH])CCN + [H] | 99.5 |
| phenyl | NCCC(N)Cc1ccccc1 | [NH]C(CCN)Cc1ccccc1 + [H] | 99.6 |
| vinyl | C=CCC(N)CCN | C=CCC([NH])CCN + [H] | 99.8 |
| formyl | NCCC(N)CC=O | [NH]C(CC=O)CCN + [H] | 99.9 |
| cyclopropyl | NCCC(N)CC1CC1 | [NH]C(CCN)CC1CC1 + [H] | 100.0 |
| H | CC(N)CCN | CC([NH])CCN + [H] | 100.3 |
| acetamido | CC(=O)NCC(N)CCN | CC(=O)NCC([NH])CCN + [H] | 100.3 |
| bromo | NCCC(N)CBr | [NH]C(CBr)CCN + [H] | 100.3 |
| mercapto | NCCC(N)CS | [NH]C(CS)CCN + [H] | 100.3 |
| aminomethyl | NCCC(N)CCN | [NH]C(CCN)CCN + [H] | 100.4 |
| fluoro | NCCC(N)CF | [NH]C(CF)CCN + [H] | 100.5 |
| acetyl | CC(=O)CC(N)CCN | CC(=O)CC([NH])CCN + [H] | 100.6 |
| isopropyl | CC(C)CC(N)CCN | CC(C)CC([NH])CCN + [H] | 100.6 |
| hydroxy | NCCC(N)CO | [NH]C(CO)CCN + [H] | 100.7 |
| amino | NCCC(N)CN | [NH]C(CN)CCN + [H] | 100.8 |
| nitro | NCCC(N)C[N+](=O)[O-] | [NH]C(CCN)C[N+](=O)[O-] + [H] | 100.8 |
| acetoxy | CC(=O)OCC(N)CCN | CC(=O)OCC([NH])CCN + [H] | 100.9 |
| methoxy | COCC(N)CCN | COCC([NH])CCN + [H] | 100.9 |
| trifluoromethyl | NCCC(N)CC(F)(F)F | [NH]C(CCN)CC(F)(F)F + [H] | 100.9 |
| methoxycarbonyl | COC(=O)CC(N)CCN | COC(=O)CC([NH])CCN + [H] | 100.9 |
| methylthio | CSCC(N)CCN | CSCC([NH])CCN + [H] | 100.9 |
| chloro | NCCC(N)CCl | [NH]C(CCl)CCN + [H] | 101.0 |
| benzyl | NCCC(N)CCc1ccccc1 | [NH]C(CCN)CCc1ccccc1 + [H] | 101.0 |
| methyl | CCC(N)CCN | CCC([NH])CCN + [H] | 101.0 |
| carbamoyl | NCCC(N)CC(N)=O | [NH]C(CCN)CC(N)=O + [H] | 101.0 |
| ethynyl | C#CCC(N)CCN | C#CCC([NH])CCN + [H] | 101.0 |
| dimethylamino | CN(C)CC(N)CCN | CN(C)CC([NH])CCN + [H] | 101.2 |
| carboxy | NCCC(N)CC(=O)O | [NH]C(CCN)CC(=O)O + [H] | 101.2 |
| methylsulfonyl | CS(=O)(=O)CC(N)CCN | CS(=O)(=O)CC([NH])CCN + [H] | 102.0 |
| cyano | N#CCC(N)CCN | N#CCC([NH])CCN + [H] | 102.5 |

| substituent | molecule | product | bond dissociation enthalpy (kcal/mol) |
| --- | --- | --- | --- |
| 2-furyl | OB(O)OCc1ccco1 | [O]B(O)O + [CH2]c1ccco1 | 79.5 |
| vinyl | C=CCOB(O)O | [CH2]C=C + [O]B(O)O | 81.3 |
| ethynyl | C#CCOB(O)O | C#C[CH2] + [O]B(O)O | 82.4 |
| 4-nitrophenyl | O=[N+]([O-])c1ccc(COB(O)O)cc1 | [CH2]c1ccc([N+](=O)[O-])cc1 + [O]B(O)O | 82.9 |
| isopropenyl | C=C(C)COB(O)O | [CH2]C(=C)C + [O]B(O)O | 83.0 |
| 4-aminophenyl | Nc1ccc(COB(O)O)cc1 | [CH2]c1ccc(N)cc1 + [O]B(O)O | 83.4 |
| phenyl | OB(O)OCc1ccccc1 | [O]B(O)O + [CH2]c1ccccc1 | 83.5 |
| 4-chlorophenyl | OB(O)OCc1ccc(Cl)cc1 | [O]B(O)O + [CH2]c1ccc(Cl)cc1 | 83.6 |
| 4-(trifluoromethyl)phenyl | OB(O)OCc1ccc(C(F)(F)F)cc1 | [O]B(O)O + [CH2]c1ccc(C(F)(F)F)cc1 | 83.7 |
| 4-methoxyphenyl | COc1ccc(COB(O)O)cc1 | [CH2]c1ccc(OC)cc1 + [O]B(O)O | 83.8 |
| 4-fluorophenyl | OB(O)OCc1ccc(F)cc1 | [O]B(O)O + [CH2]c1ccc(F)cc1 | 84.1 |
| cyano | N#CCOB(O)O | [CH2]C#N + [O]B(O)O | 85.3 |
| silyl | OB(O)OC[SiH3] | [O]B(O)O + [CH2][SiH3] | 89.2 |
| mercapto | OB(O)OCS | [O]B(O)O + [CH2]S | 90.9 |
| dihydroxyboryl | OB(O)COB(O)O | [CH2]B(O)O + [O]B(O)O | 91.4 |
| dimethylamino | CN(C)COB(O)O | [CH2]N(C)C + [O]B(O)O | 93.3 |
| oxiranyl | OB(O)OCC1CO1 | [O]B(O)O + [CH2]C1CO1 | 93.9 |
| H | COB(O)O | [CH3] + [O]B(O)O | 94.7 |
| chloro | OB(O)OCCl | [O]B(O)O + [CH2]Cl | 95.5 |
| cyclobutyl | OB(O)OCC1CCC1 | [O]B(O)O + [CH2]C1CCC1 | 96.1 |
| chloromethyl | OB(O)OCCCl | [O]B(O)O + [CH2]CCl | 96.1 |
| carboxymethyl | O=C(O)CCOB(O)O | [CH2]CC(=O)O + [O]B(O)O | 96.7 |
| fluoromethyl | OB(O)OCCF | [O]B(O)O + [CH2]CF | 96.8 |
| methyl | CCOB(O)O | [CH2]C + [O]B(O)O | 96.9 |
| trifluoromethyl | OB(O)OCC(F)(F)F | [O]B(O)O + [CH2]C(F)(F)F | 97.0 |
| difluoromethyl | OB(O)OCC(F)F | [O]B(O)O + [CH2]C(F)F | 97.1 |
| 2-oxopropyl | CC(=O)CCOB(O)O | [CH2]CC(C)=O + [O]B(O)O | 97.1 |
| methylsulfonyl | CS(=O)(=O)COB(O)O | [CH2]S(C)(=O)=O + [O]B(O)O | 97.4 |
| cyanomethyl | N#CCCOB(O)O | [CH2]CC#N + [O]B(O)O | 97.4 |
| isopropyl | CC(C)COB(O)O | [CH2]C(C)C + [O]B(O)O | 97.4 |
| methoxymethyl | COCCOB(O)O | [CH2]COC + [O]B(O)O | 97.5 |
| methylsulfinyl | CS(=O)COB(O)O | [CH2]S(C)=O + [O]B(O)O | 97.6 |
| aminomethyl | NCCOB(O)O | [CH2]CN + [O]B(O)O | 97.9 |
| 2-hydroxyethyl | OCCCOB(O)O | [CH2]CCO + [O]B(O)O | 97.9 |
| benzyl | OB(O)OCCc1ccccc1 | [O]B(O)O + [CH2]Cc1ccccc1 | 98.0 |
| tert-butyl | CC(C)(C)COB(O)O | [CH2]C(C)(C)C + [O]B(O)O | 98.2 |
| methoxy | COCOB(O)O | [CH2]OC + [O]B(O)O | 98.4 |
| acetoxy | CC(=O)OCOB(O)O | [CH2]OC(C)=O + [O]B(O)O | 100.1 |
| trifluoromethoxy | OB(O)OCOC(F)(F)F | [O]B(O)O + [CH2]OC(F)(F)F | 100.4 |
| fluoro | OB(O)OCF | [O]B(O)O + [CH2]F | 103.7 |

| substituent | molecule | product | bond dissociation enthalpy (kcal/mol) |
| --- | --- | --- | --- |
| benzyl | CCC(O)CCc1ccccc1 | C[CH]C(O)CCc1ccccc1 + [H] | 98.8 |
| hydroxymethyl | CCC(O)CCO | C[CH]C(O)CCO + [H] | 98.9 |
| tert-butyl | CCC(O)CC(C)(C)C | C[CH]C(O)CC(C)(C)C + [H] | 99.0 |
| isopropyl | CCC(O)CC(C)C | C[CH]C(O)CC(C)C + [H] | 99.0 |
| methyl | CCC(O)CC | C[CH]C(O)CC + [H] | 99.0 |
| ethyl | CCCC(O)CC | C[CH]C(O)CCC + [H] | 99.0 |
| H | CCC(C)O | C[CH]C(C)O + [H] | 99.3 |
| methoxycarbonyl | CCC(O)CC(=O)OC | C[CH]C(O)CC(=O)OC + [H] | 99.5 |
| bromo | CCC(O)CBr | C[CH]C(O)CBr + [H] | 99.8 |
| cyano | CCC(O)CC#N | C[CH]C(O)CC#N + [H] | 99.8 |
| chloro | CCC(O)CCl | C[CH]C(O)CCl + [H] | 99.9 |
| methylthio | CCC(O)CSC | C[CH]C(O)CSC + [H] | 100.0 |
| hydroxy | CCC(O)CO | C[CH]C(O)CO + [H] | 100.0 |
| ethynyl | C#CCC(O)CC | C#CCC(O)[CH]C + [H] | 100.0 |
| acetyl | CCC(O)CC(C)=O | C[CH]C(O)CC(C)=O + [H] | 100.0 |
| vinyl | C=CCC(O)CC | C=CCC(O)[CH]C + [H] | 100.0 |
| phenyl | CCC(O)Cc1ccccc1 | C[CH]C(O)Cc1ccccc1 + [H] | 100.0 |
| cyclopropyl | CCC(O)CC1CC1 | C[CH]C(O)CC1CC1 + [H] | 100.0 |
| amino | CCC(O)CN | C[CH]C(O)CN + [H] | 100.1 |
| fluoro | CCC(O)CF | C[CH]C(O)CF + [H] | 100.1 |
| formyl | CCC(O)CC=O | C[CH]C(O)CC=O + [H] | 100.1 |
| acetamido | CCC(O)CNC(C)=O | C[CH]C(O)CNC(C)=O + [H] | 100.1 |
| mercapto | CCC(O)CS | C[CH]C(O)CS + [H] | 100.2 |
| acetoxy | CCC(O)COC(C)=O | C[CH]C(O)COC(C)=O + [H] | 100.2 |
| nitro | CCC(O)C[N+](=O)[O-] | C[CH]C(O)C[N+](=O)[O-] + [H] | 100.2 |
| dimethylamino | CCC(O)CN(C)C | C[CH]C(O)CN(C)C + [H] | 100.2 |
| carboxy | CCC(O)CC(=O)O | C[CH]C(O)CC(=O)O + [H] | 100.2 |
| trifluoromethyl | CCC(O)CC(F)(F)F | C[CH]C(O)CC(F)(F)F + [H] | 100.3 |
| aminomethyl | CCC(O)CCN | C[CH]C(O)CCN + [H] | 100.4 |
| methoxy | CCC(O)COC | C[CH]C(O)COC + [H] | 100.4 |
| methylsulfonyl | CCC(O)CS(C)(=O)=O | C[CH]C(O)CS(C)(=O)=O + [H] | 100.4 |
| carbamoyl | CCC(O)CC(N)=O | C[CH]C(O)CC(N)=O + [H] | 100.5 |